# Calculated vibrations (gas phase, harmonic)

## CCCNC(=O)OCC(=O)O, C6H11NO4

Frequencies (harmonic, cm-1): 42, 46, 56, 84, 104, 126, 227, 255, 284, 320, 361, 370, 482, 491, 499, 556, 638, 663, 711, 780, 796, 859, 881, 900, 964, 1017, 1055, 1102, 1122, 1162, 1181, 1206, 1257, 1299, 1304, 1316, 1336, 1387, 1405, 1432, 1441, 1464, 1489, 1493, 1507, 1518, 1570, 1803, 1841, 3026, 3043, 3058, 3071, 3091, 3119, 3123, 3124, 3148, 3647, 3778
Zero-point energy: 113.6 kcal/mol
Entropy at 298.15 K (vibrations below 60 cm^-1 counted as 60): 456.6 J/(mol K)
Rotational constants (GHz): 2.050, 0.639, 0.548

## CCCNC(=O)OCC(C)(C)C, C9H19NO2

Frequencies (harmonic, cm-1): 29, 42, 64, 70, 78, 112, 208, 222, 236, 246, 263, 274, 278, 318, 333, 371, 382, 413, 437, 447, 498, 595, 691, 762, 781, 791, 856, 898, 931, 944, 956, 956, 963, 980, 1006, 1055, 1078, 1091, 1117, 1171, 1190, 1248, 1259, 1265, 1300, 1308, 1318, 1348, 1387, 1400, 1403, 1404, 1410, 1427, 1433, 1484, 1486, 1488, 1489, 1493, 1495, 1505, 1511, 1512, 1515, 1527, 1566, 1788, 3025, 3028, 3028, 3033, 3043, 3054, 3061, 3070, 3099, 3102, 3105, 3108, 3116, 3117, 3118, 3120, 3123, 3128, 3661
Zero-point energy: 174.5 kcal/mol
Entropy at 298.15 K (vibrations below 60 cm^-1 counted as 60): 505.1 J/(mol K)
Rotational constants (GHz): 1.764, 0.457, 0.431